Conformers, calculated (isolated molecules, atoms numbered as in the SMILES, hydrogens last, from a machine-learned potential, ±0.004 eV)

C=C[C@@H]1CC[C@H](F)C1=O

conformer: shape, relative energy (eV)
1: C1-C2-C3-C4 -11°, 0.000
2: C1-C2-C3-C4 -121°, 0.011
3: C1-C2-C3-C4 -4°, 0.012
4: C1-C2-C3-C4 -134°, 0.040
5: C1-C2-C3-C4 115°, 0.055

C=C[C@@H]1CC[C@@H](O)C1=O

1: C1-C2-C3-C4 -11°; C5-C6-O7-H19 143°; hydrogen bond O7-H···O9 2.27 Å, 0.000
2: C1-C2-C3-C4 -127°; C5-C6-O7-H19 140°; hydrogen bond O7-H···O9 2.24 Å, 0.021
3: C1-C2-C3-C4 126°; C5-C6-O7-H19 138°; hydrogen bond O7-H···O9 2.22 Å, 0.041
4: C1-C2-C3-C4 -2°; C5-C6-O7-H19 168°, 0.103
5: C1-C2-C3-C4 -136°; C5-C6-O7-H19 167°, 0.134